**Calculated geometry and vibrations of COC(=O)c1ncccc1OC, C8H9NO3 (isolated molecules, Å, at the energy minimum)**

21
C8H9NO3
C 0.44 2.13 -0.18
H -2.44 -3.76 0.65
C -0.20 2.67 0.93
H -0.22 3.74 1.07
H -0.85 -3.87 1.47
C -1.39 -3.48 0.61
C -0.82 1.83 1.84
H 2.02 0.16 -3.09
C -0.15 -1.52 0.58
H -0.93 -3.85 -0.30
O 0.86 -2.16 0.50
H 2.47 1.43 -1.93
C 0.44 0.75 -0.33
H -1.33 2.22 2.70
H 0.91 2.78 -0.91
O -1.38 -2.05 0.62
O 0.99 0.09 -1.37
C -0.20 -0.02 0.65
N -0.82 0.50 1.70
H 0.94 1.55 -2.84
C 1.64 0.86 -2.36

Harmonic vibrations (cm^-1): 25, 88, 95, 109, 157, 188, 205, 261, 290, 318, 351, 388, 463, 517, 584, 588, 674, 746, 806, 809, 815, 860, 926, 987, 1008, 1063, 1092, 1139, 1162, 1182, 1185, 1210, 1221, 1236, 1304, 1319, 1345, 1467, 1474, 1494, 1496, 1504, 1507, 1509, 1516, 1625, 1631, 1794, 3025, 3066, 3095, 3148, 3166, 3182, 3188, 3206, 3225
Zero-point energy: 103.0 kcal/mol
Entropy at 298.15 K (vibrations below 60 cm^-1 counted as 60): 440.0 J/(mol K)
Rotational constants (GHz): 1.387, 0.770, 0.533